Computed forces (±9 meV/Å), one bond to hydrogen stretched or pressed. Atoms in the order of the SMILES, hydrogens last

| molecule | bond | relaxed length (Å) | length (Å) | force on H, away from its neighbour (meV/Å) | energy above the relaxed shape (meV) |
| --- | --- | --- | --- | --- | --- |
| CC#C[C@H](F)CC(C)C | C4–H13 | 1.090 | 1.002 | 3724 | 150 |
| C=C(CCO)CO/C=C/c1ccco1 | O5–H21 | 0.960 | 1.248 | -5745 | 1149 |